## Isomers, computed (gas phase, 298.15 K)

### C10H10FNO2 (±1 kJ/mol)

isomer: relative enthalpy (kJ/mol)
COc1ccc([C@@H]2NC(=O)[C@H]2F)cc1: 0.0
COc1ccc([C@@H]2NC(=O)[C@@H]2F)cc1: 2.9

### C10H8ClNO (±2 kJ/mol)

N#CCCC(=O)c1ccc(Cl)cc1: 0.0
N#CCC(=O)Cc1ccc(Cl)cc1: 13.6
C=C[C@@H](N=C=O)c1ccc(Cl)cc1: 45.1
C=C[C@@H](OC#N)c1ccc(Cl)cc1: 147.3
C#C/C(Cc1ccc(Cl)cc1)=N\O: 300.4

### C6H8N6OS (±1 kJ/mol)

CS/C(C#N)=C(\O)n1ncnc1NN: 0.0
CS/C(C#N)=C(/O)n1ncnc1NN: 4.6

### C8H9NO5S (±3 kJ/mol)

Cc1ccc(S(=O)(=O)NC(=O)O)cc1O: 0.0
COC(=O)OCCc1cc(C(=O)O)sn1: 3.1
O=C(O)c1cccc(S(=O)(=O)NCO)c1: 32.2
C[C@@H]1c2c(csc2O)O[C@H]1N(O)C(=O)O: 221.1

### C5H8O3Si (±0.8 kJ/mol)

O=C/C=C/C(=O)OC[SiH3]: 0.0
O=C/C=C\C(=O)OC[SiH3]: 9.7

### C12H14ClNO3 (±1.1 kJ/mol)

CO/C(Cc1ccc(Cl)cc1)=N/COC(C)=O: 0.0
CO/C(Cc1ccc(Cl)cc1)=N\COC(C)=O: 11.7

### C6H7NO2 (±1.7 kJ/mol)

O=C(O)Cn1cccc1: 0.0
N#CCCC(=O)/C=C\O: 44.2
N#CCC(=O)CCC=O: 57.8
C=Cc1nc(CO)co1: 103.7
C#C[C@@H](C=O)CC(N)=O: 142.9
CC(=O)NCC#CC=O: 175.0
CC(=O)C1=C[C@@H]1C(N)=O: 183.3
C#CC(=O)C(=O)N(C)C: 219.0

### C10H11F3 (±1 kJ/mol)

FC(F)(F)[C@H]1C=C[C@@H](C2CC2)C=C1: 0.0
FC(F)(F)[C@H]1C=C[C@H](C2CC2)C=C1: 0.1